## Vibrations of CC(C)(C)C(=O)CC(=O)c1ccc(C#N)cc1, C14H15NO2, calculated (isolated molecules, harmonic)

Frequencies (harmonic, cm-1): 22, 43, 54, 68, 90, 120, 132, 195, 209, 212, 234, 269, 277, 303, 324, 345, 368, 374, 403, 410, 450, 462, 499, 546, 552, 573, 624, 635, 651, 700, 737, 795, 824, 853, 865, 880, 953, 956, 963, 971, 995, 1008, 1025, 1038, 1048, 1065, 1104, 1132, 1187, 1205, 1222, 1234, 1270, 1278, 1300, 1318, 1326, 1342, 1400, 1407, 1434, 1436, 1477, 1487, 1492, 1498, 1512, 1516, 1531, 1544, 1608, 1656, 1728, 1756, 2281, 3032, 3036, 3042, 3082, 3106, 3113, 3117, 3123, 3126, 3140, 3147, 3203, 3205, 3216, 3218
Zero-point energy: 680 kJ/mol
Entropy at 298.15 K (vibrations below 60 cm^-1 counted as 60): 542.6 J/(mol K)
Rotational constants (GHz): 0.985, 0.246, 0.226